Proton affinities, computed (isolated molecules, 298.15 K, ±0.5 kcal/mol)

CC(=O)N(C)CP(C)C:

ion formed: atom; proton affinity (kcal/mol)
CC(=O)N(C)C[PH+](C)C: P; 236.0
CC(=[OH+])N(C)CP(C)C: O; 222.1

C#CCC(=O)C=CC(O)c1ccc([N+](=O)[O-])cc1:

C#CCC(=[OH+])C=CC(O)c1ccc([N+](=O)[O-])cc1: O; 205.8

C=C(C)c1cnco1:

C=C(C)c1c[nH+]co1: N; 214.4

CCOCc1cnc2c(Cl)cc(Br)c(S)c2n1:

CCOCc1c[nH+]c2c(Cl)cc(Br)c(S)c2n1: N; 219.5

CC(C)(C)c1ncc(C(N)=O)cn1:

CC(C)(C)c1ncc(C(N)=O)c[nH+]1: N; 220.5
CC(C)(C)c1ncc(C(N)=[OH+])cn1: O; 205.7

CP(C)c1cnccn1:

C[PH+](C)c1cnccn1: P; 224.1
CP(C)c1cncc[nH+]1: N; 216.7
CP(C)c1c[nH+]ccn1: N; 214.0

C1COCOC1:

C1COC[OH+]C1: O; 193.2

CC(C=O)CCC(F)(F)F:

CC(C=[OH+])CCC(F)(F)F: O; 189.4

Brc1nc(Cc2ccccc2)co1:

Brc1[nH+]c(Cc2ccccc2)co1: N; 216.3

C#CCN=CCCO:

C#CC[NH+]=CCCO: N; 225.6

C=CCCOS(=O)(=O)c1ccccc1:

C=CCCOS(=O)(=[OH+])c1ccccc1: O; 197.2
C=CCC[OH+]S(=O)(=O)c1ccccc1: O; 190.4